**Calculated bond dissociation enthalpy by substituent (gas phase, 298.15 K, ±2 kJ/mol)**

substituent: molecule; product; bond dissociation enthalpy (kJ/mol)
- cyclopropyl: CCN1CCC(C2CC2)CC1; CCN1[CH]CC(C2CC2)CC1 + [H]; 372
- carbamoyl: CCN1CCC(C(N)=O)CC1; CCN1[CH]CC(C(N)=O)CC1 + [H]; 381
- hydroxy: CCN1CCC(O)CC1; CCN1[CH]CC(O)CC1 + [H]; 382
- bromo: CCN1CCC(Br)CC1; CCN1[CH]CC(Br)CC1 + [H]; 383
- acetyl: CCN1CCC(C(C)=O)CC1; CCN1[CH]CC(C(C)=O)CC1 + [H]; 384
- methoxy: CCN1CCC(OC)CC1; CCN1[CH]CC(OC)CC1 + [H]; 384
- amino: CCN1CCC(N)CC1; CCN1[CH]CC(N)CC1 + [H]; 384
- methylsulfonyl: CCN1CCC(S(C)(=O)=O)CC1; CCN1[CH]CC(S(C)(=O)=O)CC1 + [H]; 385
- acetamido: CCN1CCC(NC(C)=O)CC1; CCN1[CH]CC(NC(C)=O)CC1 + [H]; 385
- methoxycarbonyl: CCN1CCC(C(=O)OC)CC1; CCN1[CH]CC(C(=O)OC)CC1 + [H]; 385
- ethynyl: C#CC1CCN(CC)CC1; C#CC1C[CH]N(CC)CC1 + [H]; 385
- methylthio: CCN1CCC(SC)CC1; CCN1[CH]CC(SC)CC1 + [H]; 385
- nitro: CCN1CCC([N+](=O)[O-])CC1; CCN1[CH]CC([N+](=O)[O-])CC1 + [H]; 385
- hydroxymethyl: CCN1CCC(CO)CC1; CCN1[CH]CC(CO)CC1 + [H]; 385
- benzyl: CCN1CCC(Cc2ccccc2)CC1; CCN1[CH]CC(Cc2ccccc2)CC1 + [H]; 385
- chloro: CCN1CCC(Cl)CC1; CCN1[CH]CC(Cl)CC1 + [H]; 385
- dimethylamino: CCN1CCC(N(C)C)CC1; CCN1[CH]CC(N(C)C)CC1 + [H]; 385
- mercapto: CCN1CCC(S)CC1; CCN1[CH]CC(S)CC1 + [H]; 385
- methyl: CCN1CCC(C)CC1; CCN1[CH]CC(C)CC1 + [H]; 385
- H: CCN1CCCCC1; CCN1[CH]CCCC1 + [H]; 385
- isopropyl: CCN1CCC(C(C)C)CC1; CCN1[CH]CC(C(C)C)CC1 + [H]; 385
- vinyl: C=CC1CCN(CC)CC1; C=CC1C[CH]N(CC)CC1 + [H]; 385
- ethyl: CCC1CCN(CC)CC1; CCC1C[CH]N(CC)CC1 + [H]; 385
- aminomethyl: CCN1CCC(CN)CC1; CCN1[CH]CC(CN)CC1 + [H]; 385
- fluoro: CCN1CCC(F)CC1; CCN1[CH]CC(F)CC1 + [H]; 385
- acetoxy: CCN1CCC(OC(C)=O)CC1; CCN1[CH]CC(OC(C)=O)CC1 + [H]; 385
- phenyl: CCN1CCC(c2ccccc2)CC1; CCN1[CH]CC(c2ccccc2)CC1 + [H]; 385
- tert-butyl: CCN1CCC(C(C)(C)C)CC1; CCN1[CH]CC(C(C)(C)C)CC1 + [H]; 385
- formyl: CCN1CCC(C=O)CC1; CCN1[CH]CC(C=O)CC1 + [H]; 386
- trifluoromethyl: CCN1CCC(C(F)(F)F)CC1; CCN1[CH]CC(C(F)(F)F)CC1 + [H]; 386
- cyano: CCN1CCC(C#N)CC1; CCN1[CH]CC(C#N)CC1 + [H]; 387

- isopropyl: CC(C)C(O)(O)Cc1ccc(N)cc1; CC(C)C([O])(O)Cc1ccc(N)cc1 + [H]; 444
- tert-butyl: CC(C)(C)C(O)(O)Cc1ccc(N)cc1; CC(C)(C)C([O])(O)Cc1ccc(N)cc1 + [H]; 444
- 4-methylphenyl: Cc1ccc(C(O)(O)Cc2ccc(N)cc2)cc1; Cc1ccc(C([O])(O)Cc2ccc(N)cc2)cc1 + [H]; 446
- H: Nc1ccc(CC(O)O)cc1; Nc1ccc(CC([O])O)cc1 + [H]; 446
- oxiranyl: Nc1ccc(CC(O)(O)C2CO2)cc1; Nc1ccc(CC([O])(O)C2CO2)cc1 + [H]; 451
- carboxymethyl: Nc1ccc(CC(O)(O)CC(=O)O)cc1; Nc1ccc(CC([O])(O)CC(=O)O)cc1 + [H]; 455
- acetamido: CC(=O)NC(O)(O)Cc1ccc(N)cc1; CC(=O)NC([O])(O)Cc1ccc(N)cc1 + [H]; 458
- cyano: N#CC(O)(O)Cc1ccc(N)cc1; N#CC([O])(O)Cc1ccc(N)cc1 + [H]; 459
- trifluoromethyl: Nc1ccc(CC(O)(O)C(F)(F)F)cc1; Nc1ccc(CC([O])(O)C(F)(F)F)cc1 + [H]; 462

- dimethylamino: CSc1coc(N(C)C)n1; CSc1[c]oc(N(C)C)n1 + [H]; 482
- amino: CSc1coc(N)n1; CSc1[c]oc(N)n1 + [H]; 491
- acetamido: CSc1coc(NC(C)=O)n1; CSc1[c]oc(NC(C)=O)n1 + [H]; 496
- methylthio: CSc1coc(SC)n1; CSc1[c]oc(SC)n1 + [H]; 503
- hydroxy: CSc1coc(O)n1; CSc1[c]oc(O)n1 + [H]; 504
- methoxy: COc1nc(SC)co1; COc1nc(SC)[c]o1 + [H]; 508
- acetyl: CSc1coc(C(C)=O)n1; CSc1[c]oc(C(C)=O)n1 + [H]; 509
- formyl: CSc1coc(C=O)n1; CSc1[c]oc(C=O)n1 + [H]; 510
- bromo: CSc1coc(Br)n1; CSc1[c]oc(Br)n1 + [H]; 510
- tert-butyl: CSc1coc(C(C)(C)C)n1; CSc1[c]oc(C(C)(C)C)n1 + [H]; 510
- aminomethyl: CSc1coc(CN)n1; CSc1[c]oc(CN)n1 + [H]; 510
- isopropyl: CSc1coc(C(C)C)n1; CSc1[c]oc(C(C)C)n1 + [H]; 510
- ethyl: CCc1nc(SC)co1; CCc1nc(SC)[c]o1 + [H]; 510
- benzyl: CSc1coc(Cc2ccccc2)n1; CSc1[c]oc(Cc2ccccc2)n1 + [H]; 510
- chloro: CSc1coc(Cl)n1; CSc1[c]oc(Cl)n1 + [H]; 511
- methyl: CSc1coc(C)n1; CSc1[c]oc(C)n1 + [H]; 511
- vinyl: C=Cc1nc(SC)co1; C=Cc1nc(SC)[c]o1 + [H]; 511
- ethynyl: C#Cc1nc(SC)co1; C#Cc1nc(SC)[c]o1 + [H]; 511
- phenyl: CSc1coc(-c2ccccc2)n1; CSc1[c]oc(-c2ccccc2)n1 + [H]; 511
- cyclopropyl: CSc1coc(C2CC2)n1; CSc1[c]oc(C2CC2)n1 + [H]; 512
- methoxycarbonyl: COC(=O)c1nc(SC)co1; COC(=O)c1nc(SC)[c]o1 + [H]; 512
- H: CSc1cocn1; CSc1[c]ocn1 + [H]; 512
- carbamoyl: CSc1coc(C(N)=O)n1; CSc1[c]oc(C(N)=O)n1 + [H]; 512
- carboxy: CSc1coc(C(=O)O)n1; CSc1[c]oc(C(=O)O)n1 + [H]; 513
- acetoxy: CSc1coc(OC(C)=O)n1; CSc1[c]oc(OC(C)=O)n1 + [H]; 513
- hydroxymethyl: CSc1coc(CO)n1; CSc1[c]oc(CO)n1 + [H]; 513
- mercapto: CSc1coc(S)n1; CSc1[c]oc(S)n1 + [H]; 514
- cyano: CSc1coc(C#N)n1; CSc1[c]oc(C#N)n1 + [H]; 514
- trifluoromethyl: CSc1coc(C(F)(F)F)n1; CSc1[c]oc(C(F)(F)F)n1 + [H]; 514
- methylsulfonyl: CSc1coc(S(C)(=O)=O)n1; CSc1[c]oc(S(C)(=O)=O)n1 + [H]; 514
- nitro: CSc1coc([N+](=O)[O-])n1; CSc1[c]oc([N+](=O)[O-])n1 + [H]; 515
- fluoro: CSc1coc(F)n1; CSc1[c]oc(F)n1 + [H]; 515